# Calculated reaction thermochemistry (gas phase, 298.15 K, machine-learned potential, ±3 kJ/mol)

reaction: type; ΔH (kJ/mol); Gibbs energy of reaction (kJ/mol)
acetonitrile (CC#N) + CC[SiH2]SC = CS[SiH2]CCC#N + methane (C): reverse of the exchange of groups with methane; -8.0; -2.8
CC(C)(C)c1cc(C(C)(C)CCl)n[nH]1 + hydrogen chloride (Cl) = CC(C)(C)c1cc(C(C)(C)C)[nH]n1 + chlorine (ClCl): reverse of the chlorination of a saturated carbon; 122.3; 118.7
O=CC1CC2CCCC1C2Cl + hydrogen chloride (Cl) = O=CC1CC2CCCC1C2 + chlorine (ClCl): reverse of the chlorination of a saturated carbon; 131.1; 127.5
CS(=O)(=O)c1c(Cl)ccnc1C#N + hydrogen chloride (Cl) = CS(=O)(=O)c1cccnc1C#N + chlorine (ClCl): reverse of the chlorination of the aromatic ring; 86.3; 83.4
CC(=C=O)CP(C)C + ethanol (CCO) = CP(C)CC(=C=O)CCO + methane (C): reverse of the exchange of groups with methane; -18.5; -6.0
CP(C)(=O)C(Br)C(Br)CC=O = CP(C)(=O)C=CCC=O + bromine (BrBr): reverse of the addition of bromine to the C=C bond; 108.4; 57.2
CC(=O)Nc1nnc(C(C)C)cc1[N+](=O)[O-] + water (O) = CC(=O)Nc1ccc(C(C)C)nn1 + nitric acid (O[N+](=O)[O-]): reverse of the nitration of the aromatic ring with nitric acid; 87.5; 79.4
N#Cc1cc2cc(Cl)cc(CO)c2[nH]1 + hydrogen chloride (Cl) = N#Cc1cc2cccc(CO)c2[nH]1 + chlorine (ClCl): reverse of the chlorination of the aromatic ring; 120.1; 118.3
CS(=O)[SiH2]OC(Cl)S(C)(=O)=O + hydrogen chloride (Cl) = CS(=O)[SiH2]OCS(C)(=O)=O + chlorine (ClCl): reverse of the chlorination of a saturated carbon; 111.0; 106.9
ammonia (N) + O=NC(CCCO)C(=O)O = NC(=O)C(CCCO)N=O + water (O): reverse of the hydrolysis of the C(=O)-N bond; -28.9; -21.7
NCc1ncc(C(=O)CCl)cn1 + hydrogen chloride (Cl) = CC(=O)c1cnc(CN)nc1 + chlorine (ClCl): reverse of the chlorination of a saturated carbon; 99.3; 96.8
O=C(O)c1ccc2c(S)c[nH]c2c1 + water (O) = O=Cc1ccc2c(S)c[nH]c2c1 + hydrogen peroxide (OO): reverse of the oxidation of the C(=O)-H group with hydrogen peroxide; 363.6; 358.0